# Isomers of C12H14N2O2 (computed, isolated molecules, 298.15 K, machine-learned potential, ±3 kJ/mol)

| isomer | enthalpy above the lowest of these (kJ/mol) |
| --- | --- |
| CC(=O)N/C=C\c1cccc(NC(C)=O)c1 | 1 |
| NC(=O)CNC(=O)c1cccc(C2CC2)c1 | 47 |
| NC(=O)c1cccc(C(=O)NCC2CC2)c1 | 56 |
| NC(=O)c1cccc(NC(=O)CC2CC2)c1 | 49 |
| C=CCNC(=O)c1cccc(NC(C)=O)c1 | 45 |
| C=CCC(=O)Nc1cccc(NC(C)=O)c1 | 37 |
| NC(=O)[C@H](NC(=O)c1ccccc1)C1CC1 | 49 |
| CC(=O)Nc1cccc(/C=C\CC(N)=O)c1 | 0 |
| C=Cc1cccc(NC(=O)CNC(C)=O)c1 | 26 |
| C=Cc1cccc(C(=O)NCNC(C)=O)c1 | 22 |
| C=C[C@H](NC(C)=O)NC(=O)c1ccccc1 | 41 |
| CC(=O)NC/C=C\c1cccc(C(N)=O)c1 | 1 |